Deprotonation enthalpies, computed (gas phase, 298.15 K, ±2 kJ/mol)

NCc1coc(Br)n1

ion formed	atom	deprotonation enthalpy (kJ/mol)
[NH-]Cc1coc(Br)n1	N	1629.9

CS(=O)(=O)c1ccc([N+](=O)[O-])nc1

ion formed	atom	deprotonation enthalpy (kJ/mol)
[CH2-]S(=O)(=O)c1ccc([N+](=O)[O-])nc1	C	1451.8

CN=C(Cc1ccc(C(F)(F)F)cc1)S(C)(=O)=O

ion formed	atom	deprotonation enthalpy (kJ/mol)
[CH2-]S(=O)(=O)C(Cc1ccc(C(F)(F)F)cc1)=NC	C	1482.7

O=C1C=CCC(c2ccncc2)C1

ion formed	atom	deprotonation enthalpy (kJ/mol)
O=C1C=CCC(c2ccncc2)[CH-]1	C	1502.9

CC(=O)OCNC(=O)CC(N)=O

ion formed	atom	deprotonation enthalpy (kJ/mol)
CC(=O)OC[N-]C(=O)CC(N)=O	N	1432.6
CC(=O)OCNC(=O)[CH-]C(N)=O	C	1436.7
CC(=O)OCNC(=O)CC([NH-])=O	N	1444.4
[CH2-]C(=O)OCNC(=O)CC(N)=O	C	1490.4

C#CN1CCN(c2ccccc2)CC1

ion formed	atom	deprotonation enthalpy (kJ/mol)
[C-]#CN1CCN(c2ccccc2)CC1	C	1578.9